Geometry and vibrations, calculated (gas phase, Å, at the energy minimum)

CO[C@@H](C)O[C@H]1NC[C@@H](/C=N\O)S1, C7H14N2O3S

Frequencies (harmonic, cm-1): 26, 38, 57, 71, 124, 140, 188, 194, 226, 251, 268, 294, 299, 328, 408, 423, 442, 514, 530, 554, 610, 630, 701, 744, 819, 851, 863, 888, 904, 924, 934, 978, 1048, 1070, 1088, 1124, 1136, 1158, 1173, 1181, 1188, 1192, 1247, 1264, 1284, 1310, 1323, 1354, 1381, 1388, 1393, 1406, 1432, 1480, 1484, 1491, 1500, 1501, 1506, 1521, 1690, 3018, 3040, 3055, 3066, 3094, 3095, 3101, 3136, 3138, 3151, 3153, 3188, 3504, 3844
Zero-point energy: 586.9 kJ/mol
Entropy at 298.15 K (vibrations below 60 cm^-1 counted as 60): 496.9 J/(mol K)
Rotational constants (GHz): 1.703, 0.343, 0.313

27
CO[C@@H](C)O[C@H]1NC[C@@H](/C=N\O)S1
C 1.6419 0.3595 -3.2414
O 0.3138 -0.1272 -3.1236
C -0.5143 0.7165 -2.3878
C -1.9175 0.1680 -2.4661
O -0.0547 0.8706 -1.0490
C 0.0160 -0.3028 -0.3068
N 1.1395 -0.1939 0.5799
C 0.8896 -0.9667 1.7810
C -0.5443 -0.6685 2.2751
C -0.6148 0.6053 3.0656
N -0.2515 0.7354 4.2829
O 0.2340 -0.4824 4.7913
S -1.5168 -0.5927 0.7530
H 2.1432 0.3749 -2.2739
H 2.1616 -0.3160 -3.9131
H 1.6460 1.3673 -3.6645
H -0.4594 1.7365 -2.7775
H -2.2517 0.1740 -3.5008
H -1.9456 -0.8592 -2.1046
H -2.5874 0.7758 -1.8626
H 0.1095 -1.1707 -0.9566
H 1.2440 0.7891 0.8086
H 1.6277 -0.7264 2.5424
H 0.9611 -2.0279 1.5443
H -0.9025 -1.4913 2.8908
H -0.9987 1.5090 2.6106
H 0.4311 -0.2564 5.7029

CO[C@@H](C)Oc1cscc1/C=N/[C@@H]1CC[C@H]2CNC[C@@H]2C1, C16H24N2O2S

Frequencies (harmonic, cm-1): 13, 30, 34, 42, 55, 78, 98, 106, 112, 143, 166, 172, 192, 220, 231, 264, 285, 296, 310, 330, 334, 344, 395, 412, 450, 483, 500, 502, 525, 562, 598, 604, 638, 665, 668, 703, 737, 749, 805, 816, 840, 857, 867, 878, 894, 914, 929, 937, 949, 972, 981, 990, 1008, 1026, 1048, 1074, 1083, 1091, 1114, 1125, 1138, 1143, 1148, 1166, 1170, 1172, 1185, 1190, 1200, 1214, 1217, 1223, 1239, 1259, 1276, 1291, 1314, 1317, 1335, 1341, 1359, 1364, 1372, 1376, 1382, 1405, 1410, 1412, 1418, 1433, 1446, 1456, 1475, 1489, 1491, 1494, 1495, 1501, 1503, 1512, 1521, 1522, 1529, 1597, 1690, 2935, 2981, 2990, 3002, 3017, 3020, 3027, 3032, 3035, 3037, 3060, 3062, 3070, 3074, 3075, 3084, 3085, 3103, 3147, 3149, 3154, 3258, 3275, 3574
Zero-point energy: 1014.9 kJ/mol
Entropy at 298.15 K (vibrations below 60 cm^-1 counted as 60): 629.5 J/(mol K)
Rotational constants (GHz): 0.508, 0.104, 0.094

45
CO[C@@H](C)Oc1cscc1/C=N/[C@@H]1CC[C@H]2CNC[C@@H]2C1
C 0.1948 -3.9869 4.0749
O -1.2211 -3.8886 4.0680
C -1.7226 -2.6022 3.8544
C -1.2781 -1.5848 4.8776
O -1.3348 -2.0840 2.5920
C -1.8583 -2.7005 1.4954
C -2.5452 -3.8820 1.4432
S -3.0098 -4.2337 -0.1700
C -2.2817 -2.8199 -0.7733
C -1.6964 -2.0775 0.2181
C -1.0025 -0.8061 0.0248
N -0.7997 -0.3167 -1.1330
C -0.0968 0.9515 -1.1963
C -0.9557 1.9593 -1.9626
C -0.2423 3.2968 -2.1722
C 1.0885 3.0445 -2.8509
C 2.0439 4.2065 -3.0648
N 3.3524 3.5505 -3.2790
C 3.2672 2.1582 -2.7839
C 1.9461 2.0860 -2.0337
C 1.2629 0.7438 -1.8695
H 0.6253 -3.5235 3.1871
H 0.4243 -5.0474 4.0737
H 0.6228 -3.5309 4.9685
H -2.8067 -2.7301 3.8616
H -1.4704 -1.9646 5.8784
H -0.2175 -1.3687 4.7706
H -1.8311 -0.6599 4.7338
H -2.7556 -4.5663 2.2446
H -2.3141 -2.5736 -1.8207
H -0.6665 -0.2981 0.9341
H 0.0822 1.3449 -0.1828
H -1.2030 1.5195 -2.9321
H -1.8964 2.1005 -1.4280
H -0.8721 3.9652 -2.7620
H -0.0693 3.7854 -1.2079
H 0.9022 2.5696 -3.8223
H 1.7760 4.8202 -3.9249
H 2.0438 4.8486 -2.1766
H 4.0825 4.0517 -2.7981
H 3.2525 1.4650 -3.6297
H 4.1294 1.9080 -2.1658
H 2.0852 2.5387 -1.0429
H 1.1066 0.2792 -2.8473
H 1.8593 0.0520 -1.2706

CO[C@@H](C)Oc1nsnc1[C@@H](C)N1C[C@@H]2[C@@H]3CCCC[C@@H]3[C@H]2S1, C16H25N3O2S2

Frequencies (harmonic, cm-1): 16, 30, 33, 53, 62, 66, 95, 109, 121, 137, 156, 187, 188, 220, 226, 238, 241, 260, 272, 288, 298, 329, 358, 371, 398, 407, 415, 449, 453, 468, 526, 539, 552, 562, 574, 581, 616, 661, 673, 694, 767, 778, 789, 805, 824, 841, 856, 871, 874, 882, 911, 917, 918, 938, 968, 990, 998, 1017, 1048, 1058, 1065, 1075, 1087, 1102, 1110, 1111, 1124, 1128, 1150, 1150, 1158, 1185, 1190, 1196, 1203, 1214, 1226, 1234, 1261, 1266, 1279, 1299, 1305, 1309, 1331, 1335, 1347, 1353, 1371, 1384, 1384, 1388, 1393, 1393, 1401, 1407, 1418, 1435, 1447, 1479, 1483, 1484, 1493, 1496, 1497, 1499, 1501, 1502, 1503, 1506, 1509, 1521, 1560, 2997, 3016, 3020, 3023, 3026, 3028, 3041, 3046, 3049, 3055, 3055, 3061, 3065, 3067, 3074, 3079, 3079, 3086, 3098, 3127, 3136, 3144, 3147, 3149, 3159
Zero-point energy: 1064.9 kJ/mol
Entropy at 298.15 K (vibrations below 60 cm^-1 counted as 60): 654.6 J/(mol K)
Rotational constants (GHz): 0.320, 0.156, 0.126

48
CO[C@@H](C)Oc1nsnc1[C@@H](C)N1C[C@@H]2[C@@H]3CCCC[C@@H]3[C@H]2S1
C -3.3361 -2.0660 -2.2004
O -2.6372 -0.8494 -2.4163
C -1.3658 -1.0354 -2.9089
C -0.7902 0.2974 -3.3009
O -0.5829 -1.6045 -1.8293
C 0.5500 -2.2315 -2.1625
N 0.9451 -2.4580 -3.3929
S 2.3845 -3.2366 -3.2713
N 2.5098 -3.2811 -1.6451
C 1.4468 -2.6935 -1.1401
C 1.2098 -2.5280 0.3342
C 1.6915 -3.7552 1.0901
N 1.9302 -1.3298 0.8475
C 1.7213 -0.0881 0.0430
C 0.4257 0.4610 0.5923
C -0.3856 1.7848 0.6892
C 0.4084 3.0842 0.5881
C -0.1102 4.1382 1.5624
C -0.0062 3.6366 2.9992
C -0.8914 2.4114 3.2177
C -0.6780 1.3340 2.1716
C 0.6798 0.5874 2.0780
S 1.3834 -1.0119 2.5227
H -4.3371 -1.7977 -1.8799
H -2.8522 -2.6631 -1.4281
H -3.3919 -2.6448 -3.1252
H -1.3535 -1.7574 -3.7302
H -1.3899 0.7345 -4.0958
H -0.8037 0.9583 -2.4357
H 0.2309 0.1735 -3.6535
H 0.1276 -2.4175 0.4724
H 1.1664 -4.6426 0.7382
H 1.4971 -3.6409 2.1544
H 2.7587 -3.8893 0.9312
H 1.7248 -0.3512 -1.0109
H 2.5591 0.5834 0.2362
H -0.3299 -0.3156 0.4517
H -1.2670 1.8257 0.0490
H 1.4646 2.9054 0.8062
H 0.3656 3.4517 -0.4384
H 0.4541 5.0638 1.4423
H -1.1554 4.3695 1.3340
H 1.0376 3.3946 3.2187
H -0.2966 4.4218 3.6981
H -1.9359 2.7316 3.1666
H -0.7386 1.9954 4.2161
H -1.4980 0.6152 2.1700
H 1.4608 1.3299 2.2443

CO[C@@H](C)S[C@@H](c1nnsn1)[Si](C)(C)CC(=O)Nc1ccccc1, C15H22N4O2S2Si

Frequencies (harmonic, cm-1): 16, 21, 34, 39, 49, 65, 68, 74, 80, 92, 101, 123, 140, 142, 147, 153, 157, 167, 199, 209, 218, 239, 240, 249, 273, 284, 320, 339, 344, 349, 365, 414, 466, 512, 521, 532, 550, 553, 602, 615, 624, 634, 657, 675, 704, 706, 718, 725, 729, 748, 761, 767, 791, 829, 837, 845, 848, 858, 869, 876, 878, 884, 921, 978, 985, 1005, 1012, 1016, 1018, 1050, 1086, 1096, 1108, 1119, 1132, 1163, 1167, 1173, 1177, 1186, 1198, 1234, 1263, 1271, 1281, 1295, 1299, 1305, 1340, 1344, 1355, 1357, 1418, 1452, 1454, 1458, 1464, 1468, 1474, 1477, 1482, 1490, 1495, 1509, 1515, 1534, 1575, 1646, 1652, 1740, 2992, 3012, 3030, 3032, 3051, 3051, 3061, 3091, 3113, 3113, 3115, 3122, 3128, 3131, 3145, 3151, 3163, 3186, 3195, 3210, 3253, 3586
Zero-point energy: 946.2 kJ/mol
Entropy at 298.15 K (vibrations below 60 cm^-1 counted as 60): 741.8 J/(mol K)
Rotational constants (GHz): 0.275, 0.142, 0.120

46
CO[C@@H](C)S[C@@H](c1nnsn1)[Si](C)(C)CC(=O)Nc1ccccc1
C -3.9573 -1.5877 1.4035
O -3.3786 -0.3680 0.9703
C -2.5856 -0.4891 -0.1762
C -2.3021 0.9070 -0.6799
S -1.0650 -1.4850 0.1061
C -0.0945 -0.4003 1.1829
C -0.8450 0.0001 2.4038
N -1.3218 -0.9403 3.2853
N -1.9588 -0.3930 4.2673
S -1.9345 1.2508 4.0742
N -1.0819 1.2643 2.7011
Si 1.5574 -1.2592 1.6122
C 2.5026 -0.0926 2.7045
C 1.2608 -2.9138 2.4008
C 2.4586 -1.5024 -0.0279
C 2.5332 -0.2191 -0.8105
O 3.3782 0.6303 -0.5884
N 1.5382 -0.0839 -1.7424
C 1.2575 1.0115 -2.5752
C 0.2648 0.8282 -3.5424
C -0.0924 1.8660 -4.3896
C 0.5400 3.1010 -4.2867
C 1.5298 3.2777 -3.3282
C 1.8984 2.2468 -2.4689
H -4.6140 -1.3414 2.2320
H -3.1908 -2.2861 1.7407
H -4.5394 -2.0435 0.5976
H -3.1055 -1.0855 -0.9366
H -3.2461 1.3914 -0.9248
H -1.8133 1.4976 0.0928
H -1.6705 0.8833 -1.5655
H 0.1642 0.5113 0.6396
H 2.7254 0.8327 2.1727
H 3.4512 -0.5389 3.0059
H 1.9419 0.1487 3.6087
H 0.7279 -2.8022 3.3445
H 0.6596 -3.5534 1.7541
H 2.2101 -3.4163 2.5939
H 3.4788 -1.8146 0.1969
H 1.9690 -2.2986 -0.5914
H 0.8642 -0.8327 -1.7758
H -0.2213 -0.1361 -3.6287
H -0.8613 1.7069 -5.1325
H 0.2674 3.9106 -4.9477
H 2.0292 4.2323 -3.2401
H 2.6710 2.3853 -1.7323

CO[C@@H](C)S[C@H](c1nnsn1)[Si](C)(C)CC(=O)Nc1ccccc1, C15H22N4O2S2Si

Frequencies (harmonic, cm-1): 9, 18, 26, 34, 42, 50, 56, 64, 86, 101, 104, 113, 138, 142, 148, 157, 164, 168, 199, 207, 219, 231, 246, 250, 276, 279, 315, 343, 346, 370, 373, 414, 462, 512, 518, 532, 553, 589, 613, 624, 637, 655, 674, 700, 705, 719, 722, 727, 739, 754, 764, 768, 798, 824, 846, 852, 854, 866, 868, 878, 881, 886, 923, 975, 986, 1004, 1016, 1020, 1034, 1050, 1077, 1094, 1099, 1109, 1123, 1147, 1164, 1170, 1172, 1185, 1199, 1233, 1253, 1263, 1287, 1294, 1298, 1304, 1343, 1349, 1354, 1356, 1413, 1449, 1451, 1457, 1462, 1467, 1474, 1476, 1480, 1488, 1496, 1504, 1519, 1536, 1592, 1653, 1653, 1740, 3001, 3014, 3029, 3033, 3043, 3048, 3050, 3085, 3113, 3114, 3116, 3117, 3125, 3127, 3146, 3152, 3170, 3183, 3193, 3208, 3252, 3512
Zero-point energy: 946.4 kJ/mol
Entropy at 298.15 K (vibrations below 60 cm^-1 counted as 60): 741.7 J/(mol K)
Rotational constants (GHz): 0.232, 0.145, 0.144

46
CO[C@@H](C)S[C@H](c1nnsn1)[Si](C)(C)CC(=O)Nc1ccccc1
C 1.2700 3.1868 -0.1066
O 1.0132 2.4353 1.0667
C 2.1518 1.8722 1.6486
C 1.7538 1.3874 3.0242
S 2.9063 0.5549 0.6126
C 1.4700 -0.5132 0.3906
C 1.2678 -1.5125 1.4742
N -0.0143 -1.8953 1.8019
N -0.0301 -2.7948 2.7361
S 1.5231 -3.1331 3.1645
N 2.2391 -2.1163 2.1351
Si 1.5853 -1.3495 -1.3264
C 1.6380 -0.0293 -2.6291
C 3.0896 -2.4429 -1.3468
C 0.0171 -2.3794 -1.5345
C -1.1780 -1.4831 -1.7505
O -1.5073 -1.1101 -2.8635
N -1.7869 -1.0869 -0.5924
C -2.8096 -0.1385 -0.4228
C -3.4342 0.5297 -1.4768
C -4.4243 1.4665 -1.1929
C -4.8021 1.7456 0.1141
C -4.1777 1.0717 1.1594
C -3.1892 0.1370 0.8948
H 1.9966 3.9786 0.0939
H 0.3241 3.6283 -0.4039
H 1.6509 2.5500 -0.9065
H 2.9601 2.6106 1.7117
H 0.9165 0.6949 2.9493
H 1.4326 2.2365 3.6254
H 2.5885 0.8887 3.5106
H 0.5867 0.1321 0.3493
H 2.5517 0.5597 -2.5565
H 1.5891 -0.4832 -3.6197
H 0.7794 0.6375 -2.5404
H 3.1838 -2.9488 -2.3086
H 3.9922 -1.8517 -1.1860
H 3.0460 -3.2019 -0.5648
H -0.1185 -3.0407 -0.6761
H 0.1318 -2.9927 -2.4284
H -1.4018 -1.4567 0.2672
H -3.1464 0.3134 -2.4913
H -4.9050 1.9804 -2.0138
H -5.5724 2.4751 0.3174
H -4.4583 1.2731 2.1838
H -2.6994 -0.3855 1.7071

CO[C@@H](C)S[C@H]1[C@@H](/C=N/c2cnc(C)c(Cl)c2)CCC[C@H]1SC, C17H25ClN2OS2

Frequencies (harmonic, cm-1): 18, 26, 40, 44, 61, 64, 83, 86, 110, 125, 132, 141, 150, 159, 168, 171, 204, 209, 222, 234, 241, 254, 274, 291, 299, 321, 341, 346, 352, 402, 432, 449, 453, 474, 476, 511, 518, 550, 580, 598, 642, 653, 702, 724, 736, 738, 781, 789, 858, 872, 880, 918, 927, 939, 950, 956, 963, 974, 989, 996, 1008, 1027, 1046, 1062, 1078, 1084, 1091, 1101, 1120, 1120, 1146, 1158, 1171, 1184, 1214, 1223, 1234, 1236, 1245, 1262, 1272, 1281, 1289, 1301, 1312, 1314, 1334, 1349, 1358, 1365, 1376, 1380, 1386, 1399, 1412, 1416, 1420, 1475, 1478, 1484, 1489, 1489, 1490, 1491, 1493, 1497, 1499, 1504, 1510, 1520, 1588, 1633, 1697, 3006, 3009, 3014, 3022, 3028, 3036, 3037, 3041, 3045, 3051, 3052, 3074, 3080, 3083, 3089, 3106, 3108, 3126, 3129, 3138, 3143, 3148, 3159, 3182, 3195
Zero-point energy: 1045.6 kJ/mol
Entropy at 298.15 K (vibrations below 60 cm^-1 counted as 60): 708.8 J/(mol K)
Rotational constants (GHz): 0.399, 0.103, 0.090

48
CO[C@@H](C)S[C@H]1[C@@H](/C=N/c2cnc(C)c(Cl)c2)CCC[C@H]1SC
C 1.8867 0.4074 -2.6135
O 0.5062 0.1587 -2.4222
C -0.2604 1.3293 -2.2824
C -1.7033 0.9510 -2.5241
S 0.0547 2.2470 -0.7270
C -1.0061 1.4433 0.5274
C -0.2378 0.5427 1.5133
C 0.4405 -0.5943 0.8244
N 0.1055 -1.7996 1.0691
C 0.7697 -2.8213 0.3600
C 1.1596 -3.9713 1.0426
N 1.7919 -4.9913 0.4660
C 2.0540 -4.9417 -0.8454
C 2.7545 -6.1126 -1.4594
C 1.6613 -3.8317 -1.5973
Cl 1.9812 -3.7853 -3.3010
C 1.0121 -2.7603 -1.0092
C 0.7509 1.3594 2.3484
C 0.0295 2.4682 3.1074
C -0.7775 3.3552 2.1623
C -1.7446 2.5236 1.3259
S -2.7661 3.5370 0.2178
C -4.0550 3.9978 1.3919
H 2.0459 1.0243 -3.5016
H 2.3186 0.9130 -1.7467
H 2.3662 -0.5575 -2.7551
H 0.0663 2.0668 -3.0245
H -1.8127 0.6395 -3.5614
H -2.3669 1.7878 -2.3196
H -1.9854 0.1080 -1.8963
H -1.7407 0.8461 -0.0091
H -0.9828 0.1001 2.1817
H 1.2408 -0.3475 0.1200
H 0.9539 -4.0563 2.1016
H 2.9843 -6.8318 -0.6797
H 3.6750 -5.8025 -1.9533
H 2.1290 -6.5865 -2.2159
H 0.6814 -1.9141 -1.5969
H 1.2690 0.6965 3.0429
H 1.5065 1.7918 1.6863
H -0.6434 2.0183 3.8433
H 0.7480 3.0722 3.6625
H -0.1090 3.8948 1.4865
H -1.3319 4.1077 2.7245
H -2.4394 2.0015 1.9923
H -4.5949 3.1221 1.7463
H -4.7452 4.6494 0.8616
H -3.6399 4.5451 2.2359